Computed reaction energies (isolated molecules, 298.15 K, machine-learned potential, ±3 kJ/mol)

reaction,type,heat of reaction (kJ/mol)
COC(=O)CCC(C)C(F)(F)F + C = CC(F)(F)F + CCCCC(=O)OC,exchange of groups with methane,11.4
COC(=O)CCC(C)CN + ClCl = COC(=O)CC(Cl)C(C)CN + Cl,chlorination of a saturated carbon,-126.5